Conformers, calculated (isolated molecules, atoms numbered as in the SMILES, hydrogens last, ±0.4 kJ/mol)

CP(C)[C@H]1C(=O)OC[C@@H]1[SiH3]

{"conformer": "1", "shape": "C1-P2-C4-C5 65°", "delta_e_kj_per_mol": 0.0}
{"conformer": "2", "shape": "C1-P2-C4-C5 168°", "delta_e_kj_per_mol": 2.0}
{"conformer": "3", "shape": "C1-P2-C4-C5 174°", "delta_e_kj_per_mol": 3.9}
{"conformer": "4", "shape": "C1-P2-C4-C5 -58°", "delta_e_kj_per_mol": 9.9}
{"conformer": "5", "shape": "C1-P2-C4-C5 -175°", "delta_e_kj_per_mol": 12.3}

CP(C)[C@H]1C(=O)OC[C@H]1c1ccc([N+](=O)[O-])cc1

{"conformer": "1", "shape": "C1-P2-C4-C5 66°; C8-C9-C10-C11 -154°; C12-C13-N14-O15 1°", "delta_e_kj_per_mol": 0.0}
{"conformer": "2", "shape": "C1-P2-C4-C5 59°; C8-C9-C10-C11 -146°; C12-C13-N14-O15 179°", "delta_e_kj_per_mol": 2.4}
{"conformer": "3", "shape": "C1-P2-C4-C5 173°; C8-C9-C10-C11 -130°; C12-C13-N14-O15 0°", "delta_e_kj_per_mol": 4.1}
{"conformer": "4", "shape": "C1-P2-C4-C5 -37°; C8-C9-C10-C11 1°; C12-C13-N14-O15 0°", "delta_e_kj_per_mol": 6.1}
{"conformer": "5", "shape": "C1-P2-C4-C5 66°; C8-C9-C10-C11 -9°; C12-C13-N14-O15 0°", "delta_e_kj_per_mol": 6.3}

CP(C)[C@H]1C(=O)OC[C@@H]1c1ccncc1

{"conformer": "1", "shape": "C1-P2-C4-C5 63°; C8-C9-C10-C11 143°", "delta_e_kj_per_mol": 0.0}
{"conformer": "2", "shape": "C1-P2-C4-C5 168°; C8-C9-C10-C11 141°", "delta_e_kj_per_mol": 1.2}
{"conformer": "3", "shape": "C1-P2-C4-C5 173°; C8-C9-C10-C11 -64°", "delta_e_kj_per_mol": 2.4}
{"conformer": "4", "shape": "C1-P2-C4-C5 66°; C8-C9-C10-C11 -60°", "delta_e_kj_per_mol": 2.8}
{"conformer": "5", "shape": "C1-P2-C4-C5 -59°; C8-C9-C10-C11 -70°", "delta_e_kj_per_mol": 9.1}

CP(C)[C@H]1COC(=O)[C@@H]1C(=O)O

{"conformer": "1", "shape": "C1-P2-C4-C5 162°; C7-C9-C10-O11 -143°; C9-C10-O12-H23 -14°; hydrogen bond O12-H···O8 1.82 Å", "delta_e_kj_per_mol": 0.0}
{"conformer": "2", "shape": "C1-P2-C4-C5 173°; C7-C9-C10-O11 -86°; C9-C10-O12-H23 -176°", "delta_e_kj_per_mol": 5.2}
{"conformer": "3", "shape": "C1-P2-C4-C5 -177°; C7-C9-C10-O11 -140°; C9-C10-O12-H23 -15°; hydrogen bond O12-H···O8 1.84 Å", "delta_e_kj_per_mol": 5.6}
{"conformer": "4", "shape": "C1-P2-C4-C5 172°; C7-C9-C10-O11 117°; C9-C10-O12-H23 177°", "delta_e_kj_per_mol": 8.8}

CP(C)[C@H]1COC(=O)[C@@H]1C(N)=O

{"conformer": "1", "shape": "C1-P2-C4-C5 168°; C7-C9-C10-N11 51°; C9-C10-N11-H23 -23°; hydrogen bond N11-H···O8 2.07 Å", "delta_e_kj_per_mol": 0.0}
{"conformer": "2", "shape": "C1-P2-C4-C5 -176°; C7-C9-C10-N11 52°; C9-C10-N11-H23 -173°; hydrogen bond N11-H···O8 2.08 Å", "delta_e_kj_per_mol": 4.6}
{"conformer": "3", "shape": "C1-P2-C4-C5 -72°; C7-C9-C10-N11 50°; C9-C10-N11-H23 -15°; hydrogen bond N11-H···O8 2.18 Å", "delta_e_kj_per_mol": 5.1}
{"conformer": "4", "shape": "C1-P2-C4-C5 59°; C7-C9-C10-N11 55°; C9-C10-N11-H23 -174°; hydrogen bond N11-H···O8 2.24 Å", "delta_e_kj_per_mol": 5.4}

CP(C)[C@H]1COC(=O)[C@@H]1C1CCC1

{"conformer": "1", "shape": "C1-P2-C4-C5 163°; C7-C9-C10-C11 -49°", "delta_e_kj_per_mol": 0.0}
{"conformer": "2", "shape": "C1-P2-C4-C5 -174°; C7-C9-C10-C11 172°", "delta_e_kj_per_mol": 0.6}
{"conformer": "3", "shape": "C1-P2-C4-C5 -45°; C7-C9-C10-C11 69°", "delta_e_kj_per_mol": 1.2}
{"conformer": "4", "shape": "C1-P2-C4-C5 74°; C7-C9-C10-C11 172°", "delta_e_kj_per_mol": 1.8}
{"conformer": "5", "shape": "C1-P2-C4-C5 51°; C7-C9-C10-C11 -48°", "delta_e_kj_per_mol": 2.5}